# Computed enthalpies of isomers (isolated molecules, 298.15 K)

## C5H5ClO3 (±0.8 kJ/mol)

| isomer | enthalpy above the lowest of these (kJ/mol) |
| --- | --- |
| O=C[C@H]1C[C@@H](Cl)OC1=O | 5 |
| O=C[C@H]1C[C@H](Cl)OC1=O | 0 |

## C9H10N2OS (±2 kJ/mol)

| isomer | enthalpy above the lowest of these (kJ/mol) |
| --- | --- |
| C#CCNC(=O)[C@H](N)c1cccs1 | 181 |
| Nc1ccc([C@H]2NC(=O)[C@@H]2S)cc1 | 33 |
| C[S@](=O)/N=C/C=C/c1ccncc1 | 165 |
| CC(=O)NCC(=S)c1ccncc1 | 34 |
| CSc1ccc2nc(CO)[nH]c2c1 | 0 |
| CS[C@H]1NC(=O)[C@@H]1c1ccncc1 | 68 |

## C7H9FO3 (±2 kJ/mol)

| isomer | enthalpy above the lowest of these (kJ/mol) |
| --- | --- |
| O=C(O)[C@H]1CCC(=O)[C@H](F)C1 | 12 |
| O=C(O)[C@H]1C[C@H](F)CCC1=O | 0 |
| CC(=O)CC(=O)CCC(=O)F | 31 |
| O=C(O)[C@H]1CC[C@H](CF)C1=O | 22 |

## C7H11NO4 (±0.9 kJ/mol)

| isomer | enthalpy above the lowest of these (kJ/mol) |
| --- | --- |
| CC(=O)O/C=C\C(=O)OCCN | 9 |
| CC(=O)O/C=C/C(=O)OCCN | 0 |

## C12H25NO5SSi (±1.3 kJ/mol)

| isomer | enthalpy above the lowest of these (kJ/mol) |
| --- | --- |
| COC(=O)[C@H]1C[C@@H](S(N)(=O)=O)CC[C@@]1(OC)[Si](C)(C)C | 0 |
| COC(=O)[C@H]1C[C@H](S(N)(=O)=O)CC[C@]1(OC)[Si](C)(C)C | 2 |
| COC(=O)[C@H]1C[C@@H](S(N)(=O)=O)CC[C@]1(OC)[Si](C)(C)C | 1 |
| COC(=O)[C@H]1C[C@H](S(N)(=O)=O)CC[C@@]1(OC)[Si](C)(C)C | 0 |

## C7H11NO2 (±1.9 kJ/mol)

| isomer | enthalpy above the lowest of these (kJ/mol) |
| --- | --- |
| C=CCN(C)C(=O)CC=O | 0 |
| COc1oc(CN)cc1C | 35 |

## C8H12F3O2P (±1 kJ/mol)

| isomer | enthalpy above the lowest of these (kJ/mol) |
| --- | --- |
| CP(C)[C@H]1CC[C@@H](OC(F)(F)F)C1=O | 1 |
| CP(C)[C@H]1CC[C@H](OC(F)(F)F)C1=O | 0 |

## C13H15NO2 (±3 kJ/mol)

| isomer | enthalpy above the lowest of these (kJ/mol) |
| --- | --- |
| C=C(/C=C/C(C)C)c1ccc([N+](=O)[O-])cc1 | 255 |
| C=C(/C=C/c1ccc([N+](=O)[O-])cc1)C(C)C | 249 |
| C=C(/C=C\NC(C)=O)c1ccc(OC)cc1 | 0 |
| C=C[C@H](OC/C=C/[C@H]1CO1)c1ccncc1 | 232 |
| C=CCC[C@H](C=C)c1ccc([N+](=O)[O-])cc1 | 290 |
| C=C[C@H](C[C@@H](C=C)c1ccncc1)C(=O)O | 2 |
| C=C[C@H](OC/C=C/c1ccncc1)C(C)=O | 105 |
| C=C[C@H](OC/C=C/C(N)=O)c1ccccc1 | 27 |
| C=CCCC(=O)O[C@H](C=C)c1ccncc1 | 37 |
| C=CC[C@H](C=C)OC(=O)Cc1ccncc1 | 30 |
| C=C[C@H](C[C@@H](C=C)[N+](=O)[O-])c1ccccc1 | 284 |
| C=C(CO/C=C\c1ccncc1)CC(C)=O | 75 |